Computed positions (bohr), a relaxed molecule. Atoms in no particular order

18
C4H9FN2O2
H 0.816 -3.196 4.464
H -2.672 -1.355 2.420
H 1.847 4.049 -2.369
H -2.205 2.682 -0.115
H -0.581 -5.644 3.244
H 1.667 -1.406 -1.373
C 0.357 -0.463 -0.105
H -0.957 4.554 -4.152
H -2.679 0.484 -2.565
H -2.219 -3.480 -0.111
N 0.350 -4.038 2.811
C -1.243 -2.363 1.320
O 4.132 1.523 1.005
C 0.254 3.132 -3.292
O 1.136 1.463 3.797
C -1.236 1.492 -1.493
N 2.025 0.935 1.727
F 1.213 1.633 -5.219

Bonds of each atom but hydrogen, with their lengths:
C7: H6 2.053, C12 2.864, C16 2.879, N17 2.845
N11: H1 1.913, H5 1.906, C12 2.751
C12: H2 2.066, C7 2.864, H10 2.061, N11 2.751
O13: N17 2.304
C14: H3 2.057, H8 2.056, C16 2.854, F18 2.623
O15: N17 2.314
C16: H4 2.063, C7 2.879, H9 2.061, C14 2.854
N17: C7 2.845, O13 2.304, O15 2.314
F18: C14 2.623

Double bond: O13=N17

C7 [C@@H]: H6, C16, N17 clockwise seen from C12

SMILES: NC[C@@H](CCF)[N+](=O)[O-]

Atoms in the order of the SMILES: N11, C12, C7, C16, C14, F18, N17, O13, O15